Enthalpies of isomers of C12H12O6, calculated (isolated molecules, 298.15 K, ±0.8 kcal/mol):

| isomer | enthalpy above the lowest of these (kcal/mol) |
| --- | --- |
| COC(=O)COC(=O)c1cccc(OC(C)=O)c1 | 0.0 |
| COC(=O)CC(=O)OC(=O)COc1ccccc1 | 14.0 |